**Vibrations of C=C[C@@H](O/C=C/CCl)C(N)=O, C7H10ClNO2 (calculated, isolated molecules, harmonic)**

Frequencies (harmonic, cm-1): 39, 45, 67, 93, 121, 148, 201, 220, 271, 306, 318, 337, 407, 448, 539, 561, 586, 655, 671, 724, 744, 836, 903, 922, 951, 967, 982, 1012, 1028, 1099, 1117, 1149, 1188, 1241, 1285, 1295, 1318, 1340, 1361, 1376, 1395, 1449, 1496, 1617, 1692, 1708, 1775, 3052, 3094, 3155, 3164, 3186, 3193, 3198, 3259, 3607, 3745
Zero-point energy: 103.9 kcal/mol
Entropy at 298.15 K (vibrations below 60 cm^-1 counted as 60): 463.6 J/(mol K)
Rotational constants (GHz): 1.710, 0.466, 0.405